**Vibrations (calculated, gas phase, harmonic)**

**O=[N+]([O-])c1cc(O)cc(B(O)O)c1, C6H6BNO5**

Frequencies (harmonic, cm-1): 44, 47, 115, 116, 183, 217, 240, 312, 328, 350, 419, 428, 442, 445, 531, 534, 566, 573, 584, 668, 712, 764, 775, 892, 895, 922, 946, 951, 976, 1013, 1026, 1116, 1132, 1198, 1283, 1298, 1349, 1378, 1403, 1415, 1485, 1519, 1594, 1632, 1678, 3205, 3211, 3237, 3841, 3880, 3884
Zero-point energy: 345 kJ/mol
Entropy at 298.15 K (vibrations below 60 cm^-1 counted as 60): 446.4 J/(mol K)
Rotational constants (GHz): 1.076, 0.574, 0.374

**C1CCC[C@]23OCCC[C@H]2CC[C@H]3CC1, C14H24O**

Frequencies (harmonic, cm-1): 76, 88, 146, 162, 191, 206, 235, 250, 276, 289, 349, 354, 378, 393, 448, 469, 486, 501, 538, 579, 607, 626, 710, 749, 791, 816, 831, 851, 872, 876, 899, 901, 926, 956, 969, 996, 1006, 1026, 1029, 1040, 1063, 1067, 1088, 1096, 1124, 1131, 1135, 1144, 1161, 1173, 1190, 1204, 1233, 1239, 1254, 1266, 1274, 1277, 1294, 1302, 1310, 1313, 1323, 1347, 1354, 1361, 1369, 1372, 1386, 1388, 1392, 1395, 1396, 1399, 1410, 1425, 1481, 1484, 1488, 1491, 1494, 1497, 1501, 1505, 1515, 1517, 1524, 3000, 3009, 3014, 3018, 3019, 3026, 3030, 3037, 3038, 3039, 3044, 3050, 3057, 3060, 3064, 3068, 3070, 3074, 3080, 3086, 3090, 3090, 3099, 3109
Zero-point energy: 953 kJ/mol
Entropy at 298.15 K (vibrations below 60 cm^-1 counted as 60): 463.1 J/(mol K)
Rotational constants (GHz): 1.020, 0.482, 0.437

**C1CCC[C@]23OCCC[C@@H]2CC[C@H]3CC1, C14H24O**

Frequencies (harmonic, cm-1): 87, 128, 159, 177, 203, 223, 245, 271, 298, 308, 332, 359, 391, 421, 441, 446, 458, 514, 534, 549, 597, 635, 684, 735, 804, 834, 844, 864, 870, 882, 895, 903, 929, 950, 974, 975, 989, 1004, 1029, 1038, 1055, 1057, 1100, 1103, 1122, 1130, 1142, 1155, 1170, 1177, 1190, 1210, 1221, 1236, 1255, 1257, 1268, 1280, 1298, 1312, 1320, 1323, 1329, 1346, 1356, 1360, 1371, 1378, 1380, 1389, 1392, 1397, 1404, 1412, 1416, 1441, 1482, 1485, 1487, 1490, 1495, 1497, 1498, 1504, 1509, 1512, 1525, 2975, 3004, 3011, 3018, 3026, 3027, 3032, 3033, 3034, 3037, 3040, 3046, 3054, 3061, 3067, 3069, 3076, 3081, 3086, 3090, 3092, 3094, 3099, 3102
Zero-point energy: 954 kJ/mol
Entropy at 298.15 K (vibrations below 60 cm^-1 counted as 60): 454.8 J/(mol K)
Rotational constants (GHz): 0.887, 0.562, 0.458

**C1CCC[C@]23OCCC[C@@H]2CC[C@@H]3CC1, C14H24O**

Frequencies (harmonic, cm-1): 91, 134, 153, 163, 202, 213, 229, 239, 287, 315, 332, 361, 395, 398, 432, 468, 499, 514, 518, 540, 604, 627, 689, 751, 784, 812, 828, 848, 864, 882, 902, 903, 935, 950, 953, 985, 1010, 1018, 1029, 1044, 1056, 1072, 1083, 1106, 1117, 1125, 1148, 1151, 1169, 1182, 1193, 1214, 1214, 1243, 1249, 1264, 1271, 1288, 1295, 1303, 1309, 1322, 1330, 1341, 1348, 1364, 1371, 1377, 1383, 1392, 1396, 1402, 1408, 1417, 1424, 1436, 1480, 1485, 1486, 1490, 1490, 1497, 1501, 1508, 1511, 1517, 1519, 2987, 3009, 3011, 3018, 3022, 3027, 3027, 3032, 3035, 3038, 3042, 3044, 3052, 3054, 3061, 3066, 3068, 3074, 3086, 3087, 3088, 3102, 3106, 3113
Zero-point energy: 953 kJ/mol
Entropy at 298.15 K (vibrations below 60 cm^-1 counted as 60): 456.9 J/(mol K)
Rotational constants (GHz): 0.902, 0.564, 0.442